Reaction enthalpies from bond strengths (computed, isolated molecules, 298.15 K, bond dissociation enthalpies in kJ/mol, ±2 kJ/mol):

CC(=O)Oc1ccc(C(C)(C)C)cn1 + hydrogen fluoride (F) → CC(C)(C)c1ccc(F)nc1 + acetic acid (CC(=O)O)
Broken: C-O in CC(=O)Oc1ccc(C(C)(C)C)cn1 411, F-H in hydrogen fluoride (F) 570
Formed: C-F in CC(C)(C)c1ccc(F)nc1 528, O-H in acetic acid (CC(=O)O) 457
ΔH = 981 - 985 = -4 kJ/mol

CC(=O)Oc1ccc(C(C)=O)cn1 + hydrogen ([H][H]) → CC(=O)c1ccc(O)nc1 + acetaldehyde (CC=O)
Broken: O-C in CC(=O)Oc1ccc(C(C)=O)cn1 339, H-H in hydrogen ([H][H]) 435
Formed: O-H in CC(=O)c1ccc(O)nc1 412, C-H in acetaldehyde (CC=O) 373
ΔH = 774 - 785 = -11 kJ/mol

CC(=O)Oc1ccc(C(F)(F)F)nc1 + methane (C) → CC(F)(F)F + 3-acetoxypyridine (CC(=O)Oc1cccnc1)
Broken: C-C in CC(=O)Oc1ccc(C(F)(F)F)nc1 438, C-H in methane (C) 438
Formed: C-C in CC(F)(F)F 430, C-H in 3-acetoxypyridine (CC(=O)Oc1cccnc1) 451
ΔH = 876 - 881 = -5 kJ/mol

CC(=O)Oc1ccc(C2CC2)cn1 + water (O) → CC(=O)Oc1ccc(O)cn1 + cyclopropane (C1CC1)
Broken: C-C in CC(=O)Oc1ccc(C2CC2)cn1 478, O-H in water (O) 496
Formed: C-O in CC(=O)Oc1ccc(O)cn1 467, C-H in cyclopropane (C1CC1) 455
ΔH = 974 - 922 = 52 kJ/mol

CC(=O)Oc1ccc(C=O)nc1 + hydrogen ([H][H]) → 3-acetoxypyridine (CC(=O)Oc1cccnc1) + formaldehyde (C=O)
Broken: C-C in CC(=O)Oc1ccc(C=O)nc1 396, H-H in hydrogen ([H][H]) 435
Formed: C-H in 3-acetoxypyridine (CC(=O)Oc1cccnc1) 451, C-H in formaldehyde (C=O) 368
ΔH = 831 - 819 = 12 kJ/mol